Calculated positions (nm), relaxed molecules. Atoms in no particular order

Positions:
H1 -0.2611 0.0624 -0.1687
C2 0.0827 -0.2402 0.0153
C3 0.2678 -0.0897 -0.0645
H4 -0.0209 -0.2673 -0.0023
C5 -0.1725 0.1267 0.0153
C6 0.3012 0.0366 -0.0392
H7 0.4044 0.0636 -0.0228
C8 -0.2204 0.0898 0.2255
Cl9 0.1791 -0.3894 0.0025
H10 -0.1587 0.2829 0.3029
H11 0.0954 -0.2007 0.1157
C12 -0.0774 -0.0384 -0.1460
C13 -0.1711 0.2157 0.2199
O14 0.0390 -0.0265 -0.0796
H15 0.1196 -0.1832 -0.1874
H16 0.3435 -0.1669 -0.0684
C17 -0.1395 0.2398 0.0821
H18 -0.0974 0.3288 0.0390
H19 0.2269 0.1148 -0.0345
H20 -0.1189 0.1663 -0.1841
O21 -0.1082 -0.1336 -0.2126
C22 0.1285 -0.1383 -0.0883
C23 -0.1631 0.0849 -0.1268
O24 -0.2222 0.0336 0.1015
H25 -0.2571 0.0282 0.3054

Bonds of each atom but hydrogen, with their lengths:
C2: H4 0.1085, Cl9 0.1781, H11 0.1086, C22 0.1524
C3: C6 0.1331, H16 0.1082, C22 0.1494
C5: C17 0.1354, C23 0.1484, O24 0.1363
C6: C3 0.1331, H7 0.1079, H19 0.1080
C8: C13 0.1353, O24 0.1362, H25 0.1074
Cl9: C2 0.1781
C12: O14 0.1345, O21 0.1202, C23 0.1514
C13: C8 0.1353, H10 0.1075, C17 0.1434
O14: C12 0.1345, C22 0.1435
C17: C5 0.1354, C13 0.1434, H18 0.1075
O21: C12 0.1202
C22: C2 0.1524, C3 0.1494, O14 0.1435, H15 0.1092
C23: H1 0.1089, C5 0.1484, C12 0.1514, H20 0.1089
O24: C5 0.1363, C8 0.1362

Double bonds: C3=C6, C12=O21
Aromatic bonds: C5:C17, C5:O24, C8:C13, C8:O24, C13:C17

C22 [C@@H]: H15, C2, O14 clockwise seen from C3

SMILES: C=C[C@@H](CCl)OC(=O)Cc1ccco1

Atoms in the order of the SMILES: C6, C3, C22, C2, Cl9, O14, C12, O21, C23, C5, C17, C13, C8, O24

---

Positions:
C1 -0.3379 -0.2640 -0.0966
C2 0.1008 0.2072 0.0424
H3 -0.3331 -0.1360 0.2172
H4 0.3365 0.1320 -0.1161
H5 0.1850 -0.0156 -0.1118
H6 0.3392 0.0456 0.0373
H7 0.3852 0.3832 0.1076
F8 -0.5048 -0.2580 0.0684
C9 0.2810 0.3551 0.1012
C10 0.0138 -0.1310 -0.0959
C11 -0.2972 -0.1607 0.1185
C12 0.2435 0.2383 0.0462
C13 -0.2085 -0.2320 -0.1352
C14 -0.1221 -0.1623 -0.0499
H15 -0.4055 -0.3167 -0.1623
C16 -0.1681 -0.1289 0.0780
H17 0.2080 0.4245 0.1404
H18 -0.0732 0.1011 0.0100
C19 0.0850 -0.0189 -0.0716
C20 -0.3799 -0.2270 0.0299
H21 0.0389 0.2847 0.0861
H22 -0.1014 -0.0799 0.1474
C23 0.0342 0.0987 -0.0033
H24 0.0603 -0.2069 -0.1577
C25 0.3472 0.1443 -0.0082
H26 0.4468 0.1833 0.0114
H27 -0.1739 -0.2604 -0.2336

Bonds of each atom but hydrogen, with their lengths:
C1: C13 0.1388, H15 0.1080, C20 0.1383
C2: C12 0.1461, H21 0.1084, C23 0.1353
F8: C20 0.1343
C9: H7 0.1081, C12 0.1344, H17 0.1081
C10: C14 0.1468, C19 0.1350, H24 0.1084
C11: H3 0.1079, C16 0.1390, C20 0.1381
C12: C2 0.1461, C9 0.1344, C25 0.1502
C13: C1 0.1388, C14 0.1400, H27 0.1081
C14: C10 0.1468, C13 0.1400, C16 0.1400
C16: C11 0.1390, C14 0.1400, H22 0.1080
C19: H5 0.1078, C10 0.1350, C23 0.1452
C20: C1 0.1383, F8 0.1343, C11 0.1381
C23: C2 0.1353, H18 0.1082, C19 0.1452
C25: H4 0.1091, H6 0.1090, C12 0.1502, H26 0.1087

Double bonds: C2=C23, C9=C12, C10=C19
Aromatic bonds: C1:C13, C1:C20, C11:C16, C11:C20, C13:C14, C14:C16

C2=C23 Z: C12 and C19 on the same side
C19=C10 Z: C23 and C14 on the same side

SMILES: C=C(C)/C=C\C=C/c1ccc(F)cc1

Atoms in the order of the SMILES: C9, C12, C25, C2, C23, C19, C10, C14, C16, C11, C20, F8, C1, C13

---

Positions:
C1 -0.1067 -0.2493 0.2733
C2 0.0656 0.1882 -0.1482
C3 -0.1145 -0.2835 0.1415
H4 0.3055 -0.0609 -0.2000
H5 -0.1118 0.2741 0.0471
H6 0.0190 0.2355 -0.2352
H7 0.0701 0.1198 0.1150
H8 0.0970 0.2707 -0.0835
H9 -0.0823 -0.1819 -0.0526
C10 -0.0519 -0.0596 0.1226
C11 -0.0165 0.0735 0.0694
H12 -0.1242 -0.3114 0.3594
C13 0.2152 -0.0141 -0.1636
H14 0.1496 -0.0739 -0.1018
H15 -0.1409 -0.3823 0.1071
H16 -0.2275 0.1330 0.0347
C17 -0.0368 0.1051 -0.0760
H18 -0.0820 0.0265 -0.1351
H19 0.2570 0.1687 -0.2548
C20 -0.1260 0.1689 0.0264
S21 -0.0620 -0.0850 0.2928
C22 0.1873 0.1128 -0.1933
C23 -0.0828 -0.1747 0.0552

Bonds of each atom but hydrogen, with their lengths:
C1: C3 0.1364, H12 0.1076, S21 0.1714
C2: H6 0.1094, H8 0.1094, C17 0.1503, C22 0.1501
C3: C1 0.1364, H15 0.1079, C23 0.1424
C10: C11 0.1476, S21 0.1724, C23 0.1369
C11: H7 0.1083, C10 0.1476, C17 0.1502, C20 0.1515
C13: H4 0.1080, H14 0.1082, C22 0.1333
C17: C2 0.1503, C11 0.1502, H18 0.1082, C20 0.1500
C20: H5 0.1082, C11 0.1515, H16 0.1080, C17 0.1500
S21: C1 0.1714, C10 0.1724
C22: C2 0.1501, C13 0.1333, H19 0.1085
C23: C3 0.1424, H9 0.1080, C10 0.1369

Double bond: C13=C22
Aromatic bonds: C1:C3, C1:S21, C3:C23, C10:S21, C10:C23

SMILES: C=CC[C@@H]1C[C@H]1c1cccs1

Atoms in the order of the SMILES: C13, C22, C2, C17, C20, C11, C10, C23, C3, C1, S21